Conformers (calculated, gas phase, atoms numbered as in the SMILES, hydrogens last, machine-learned potential, ±0.004 eV)

CC(=O)c1ccc2ccc(N(C)C)nc2c1

conformer	shape	relative energy (eV)
1	C1-C2-C4-C5 179°; C9-C10-N11-C12 -170°	0.000
2	C1-C2-C4-C5 1°; C9-C10-N11-C12 18°	0.048

CN(C)[C@H]1CO[C@H](c2ccccc2)C1

conformer	shape	relative energy (eV)
1	C1-N2-C4-C5 -176°; O6-C7-C8-C9 175°	0.000
2	C1-N2-C4-C5 -177°; O6-C7-C8-C9 171°	0.002
3	C1-N2-C4-C5 171°; O6-C7-C8-C9 162°	0.054
4	C1-N2-C4-C5 -52°; O6-C7-C8-C9 5°	0.058
5	C1-N2-C4-C5 54°; O6-C7-C8-C9 163°	0.076

N#Cc1ccc(CC(=S)CCl)cc1

conformer	shape	relative energy (eV)
1	C5-C6-C7-C8 -103°; C6-C7-C8-S9 -112°; C7-C8-C10-Cl11 53°	0.000
2	C5-C6-C7-C8 119°; C6-C7-C8-S9 83°; C7-C8-C10-Cl11 49°	0.084
3	C5-C6-C7-C8 -71°; C6-C7-C8-S9 114°; C7-C8-C10-Cl11 89°	0.127

C#C/C=N/C(=O)Cc1ccco1

conformer	shape	relative energy (eV)
1	C3-N4-C5-O6 62°; N4-C5-C7-C8 48°; C5-C7-C8-C9 -121°	0.000
2	C3-N4-C5-O6 42°; N4-C5-C7-C8 170°; C5-C7-C8-C9 10°	0.038

C#C/C=N\C(=O)Cc1ccco1

conformer	shape	relative energy (eV)
1	C3-N4-C5-O6 -87°; N4-C5-C7-C8 -73°; C5-C7-C8-C9 100°	0.000
2	C3-N4-C5-O6 -83°; N4-C5-C7-C8 -82°; C5-C7-C8-C9 -93°	0.005
3	C3-N4-C5-O6 74°; N4-C5-C7-C8 40°; C5-C7-C8-C9 -112°	0.023

CO[C@H]1CC[C@@H](c2ccc(C(F)(F)F)cc2)C1=O

conformer	shape	relative energy (eV)
1	C1-O2-C3-C4 174°; C5-C6-C7-C8 -120°; C9-C10-C11-F12 -145°	0.000
2	C1-O2-C3-C4 164°; C5-C6-C7-C8 12°; C9-C10-C11-F12 -30°	0.084
3	C1-O2-C3-C4 163°; C5-C6-C7-C8 91°; C9-C10-C11-F12 149°	0.087
4	C1-O2-C3-C4 81°; C5-C6-C7-C8 -110°; C9-C10-C11-F12 34°	0.110
5	C1-O2-C3-C4 -70°; C5-C6-C7-C8 -176°; C9-C10-C11-F12 153°	0.138